Reaction energies (calculated, gas phase, 298.15 K, machine-learned potential, ±3 kJ/mol):

reaction: ΔH (kJ/mol) | ΔG (kJ/mol)
NCN1CCC(C2CC2)CC1=O + ClCl = NCN1CC(Cl)C(C2CC2)CC1=O + Cl: -126 | -123
NCN1CCC(C2CC2)CC1=O + [H][H] = CC(C)C1CCN(CN)C(=O)C1: -151 | -118
NCN1CCC(C=O)CC1=O + CO = COC(O)C1CCN(CN)C(=O)C1: -50 | 3
NCN1CCC(C=O)CC1=O + C = C=O + CC1CCN(CN)C(=O)C1: 37 | 32